# Bond strengths (computed, isolated molecules, 298.15 K, ±2 kJ/mol)

## C=CCCc1cccc(C)c1

| bond | radicals formed | bond dissociation enthalpy (kJ/mol) |
| --- | --- | --- |
| C-H | C=CCCc1cc[c]c(C)c1 + [H] | 471.8 |
| C-H | C=CCCc1[c]ccc(C)c1 + [H] | 471.8 |
| C-H | C=CCCc1c[c]cc(C)c1 + [H] | 470.2 |
| C-H | C=CCCc1[c]c(C)ccc1 + [H] | 470.0 |
| C-H | [CH]=CCCc1cccc(C)c1 + [H] | 463.8 |
| C-H | C=[C]CCc1cccc(C)c1 + [H] | 449.4 |
| C-C | C=CCCc1c[c]ccc1 + [CH3] | 430.8 |
| C-C | [CH2]CC=C + Cc1c[c]ccc1 | 430.1 |
| C-C | [CH]=C + [CH2]Cc1cccc(C)c1 | 421.5 |
| C-H | [CH2]c1cccc(CCC=C)c1 + [H] | 375.0 |
| C-H | C=CC[CH]c1cccc(C)c1 + [H] | 368.1 |
| C-H | C=C[CH]Cc1cccc(C)c1 + [H] | 358.6 |
| C-C | [CH2]C=C + [CH2]c1cccc(C)c1 | 262.4 |

## CP(C)(=O)c1cccc(CN)c1

| bond | radicals formed | bond dissociation enthalpy (kJ/mol) |
| --- | --- | --- |
| C-H | CP(C)(=O)c1cc[c]c(CN)c1 + [H] | 470.8 |
| C-H | CP(C)(=O)c1c[c]cc(CN)c1 + [H] | 470.7 |
| C-H | CP(C)(=O)c1[c]ccc(CN)c1 + [H] | 467.5 |
| C-H | CP(C)(=O)c1[c]c(CN)ccc1 + [H] | 467.2 |
| C-H | [CH2]P(C)(=O)c1cccc(CN)c1 + [H] | 430.8 |
| N-H | CP(C)(=O)c1cccc(C[NH])c1 + [H] | 417.9 |
| C-P | C[P](C)=O + NCc1c[c]ccc1 | 408.2 |
| C-C | CP(C)(=O)c1c[c]ccc1 + [CH2]N | 400.5 |
| C-P | [CH3] + C[P](=O)c1cccc(CN)c1 | 357.0 |
| C-H | CP(C)(=O)c1cccc([CH]N)c1 + [H] | 334.1 |
| C-N | [CH2]c1cccc(P(C)(C)=O)c1 + [NH2] | 307.9 |

## CC(C)(C)CC(=O)Nc1cccc(C#N)c1

| bond | radicals formed | bond dissociation enthalpy (kJ/mol) |
| --- | --- | --- |
| C-C | CC(C)(C)CC(=O)Nc1c[c]ccc1 + [C]#N | 558.7 |
| C-H | CC(C)(C)CC(=O)Nc1cc[c]c(C#N)c1 + [H] | 482.3 |
| C-H | CC(C)(C)CC(=O)Nc1[c]c(C#N)ccc1 + [H] | 480.2 |
| C-H | CC(C)(C)CC(=O)Nc1[c]ccc(C#N)c1 + [H] | 474.3 |
| C-H | CC(C)(C)CC(=O)Nc1c[c]cc(C#N)c1 + [H] | 473.9 |
| C-N | CC(C)(C)CC([NH])=O + N#Cc1c[c]ccc1 | 463.8 |
| C-H | [CH2]C(C)(C)CC(=O)Nc1cccc(C#N)c1 + [H] | 429.6 |
| N-H | CC(C)(C)CC(=O)[N]c1cccc(C#N)c1 + [H] | 414.7 |
| C-H | CC(C)(C)[CH]C(=O)Nc1cccc(C#N)c1 + [H] | 395.5 |
| C-C | [CH2]C(C)(C)C + N#Cc1cccc(N[C]=O)c1 | 371.0 |
| C-C | [CH3] + C[C](C)CC(=O)Nc1cccc(C#N)c1 | 363.0 |
| C-N | CC(C)(C)C[C]=O + N#Cc1cccc([NH])c1 | 352.7 |
| C-C | C[C](C)C + [CH2]C(=O)Nc1cccc(C#N)c1 | 347.5 |

## NC=CCCc1ccccc1

| bond | radicals formed | bond dissociation enthalpy (kJ/mol) |
| --- | --- | --- |
| C-H | NC=CCCc1cc[c]cc1 + [H] | 471.9 |
| C-H | NC=CCCc1[c]cccc1 + [H] | 470.3 |
| C-H | NC=CCCc1c[c]ccc1 + [H] | 470.1 |
| C-H | NC=[C]CCc1ccccc1 + [H] | 464.8 |
| C-H | N[C]=CCCc1ccccc1 + [H] | 444.2 |
| C-C | [CH2]CC=CN + [c]1ccccc1 | 439.7 |
| C-C | [CH]=CN + [CH2]Cc1ccccc1 | 434.3 |
| C-N | [NH2] + [CH]=CCCc1ccccc1 | 432.5 |
| C-H | NC=CC[CH]c1ccccc1 + [H] | 377.5 |
| N-H | [NH]C=CCCc1ccccc1 + [H] | 367.9 |
| C-H | NC=C[CH]Cc1ccccc1 + [H] | 357.0 |
| C-C | [CH2]C=CN + [CH2]c1ccccc1 | 257.0 |

## [N-]=[N+]=NC(=O)CCCN

| bond | radicals formed | bond dissociation enthalpy (kJ/mol) |
| --- | --- | --- |
| C-H | [N-]=[N+]=NC(=O)C[CH]CN + [H] | 420.0 |
| N-H | [N-]=[N+]=NC(=O)CCC[NH] + [H] | 415.6 |
| C-H | [N-]=[N+]=NC(=O)[CH]CCN + [H] | 388.8 |
| C-H | [N-]=[N+]=NC(=O)CC[CH]N + [H] | 387.1 |
| C-C | [N-]=[N+]=N[C]=O + [CH2]CCN | 381.6 |
| C-N | [CH2]CCC(=O)N=[N+]=[N-] + [NH2] | 362.5 |
| C-C | [CH2]C(=O)N=[N+]=[N-] + [CH2]CN | 360.8 |
| C-C | [CH2]CC(=O)N=[N+]=[N-] + [CH2]N | 347.3 |
| C-N | [N]=[N+]=[N-] + NCCC[C]=O | 328.9 |

## CCc1ccc(Br)c(C(=O)OC)c1

| bond | radicals formed | bond dissociation enthalpy (kJ/mol) |
| --- | --- | --- |
| C-H | CCc1c[c]c(Br)c(C(=O)OC)c1 + [H] | 475.7 |
| C-H | CCc1[c]c(C(=O)OC)c(Br)cc1 + [H] | 473.0 |
| C-H | CCc1[c]cc(Br)c(C(=O)OC)c1 + [H] | 471.9 |
| C-C | CCc1c[c]c(Br)cc1 + CO[C]=O | 433.6 |
| C-C | [CH2]C + COC(=O)c1c[c]ccc1Br | 432.5 |
| C-H | [CH2]Cc1ccc(Br)c(C(=O)OC)c1 + [H] | 426.0 |
| C-H | [CH2]OC(=O)c1cc(CC)ccc1Br + [H] | 415.8 |
| C-O | CCc1ccc(Br)c([C]=O)c1 + C[O] | 406.8 |
| C-H | C[CH]c1ccc(Br)c(C(=O)OC)c1 + [H] | 365.7 |
| C-O | CCc1ccc(Br)c(C([O])=O)c1 + [CH3] | 356.3 |
| C-Br | CCc1cc[c]c(C(=O)OC)c1 + [Br] | 326.2 |
| C-C | [CH3] + [CH2]c1ccc(Br)c(C(=O)OC)c1 | 325.4 |